## Effects of one substituent, calculated (isolated molecules, 298.15 K, from a machine-learned potential, ±0.5 kcal/mol)

### Bond dissociation enthalpy

substituent: molecule | product | bond dissociation enthalpy (kcal/mol)
H: S=CCc1ccncc1 | S=C[CH]c1ccncc1 + [H] | 74.7
cyano: N#CC(=S)Cc1ccncc1 | N#CC(=S)[CH]c1ccncc1 + [H] | 75.9
methylsulfonyl: CS(=O)(=O)C(=S)Cc1ccncc1 | CS(=O)(=O)C(=S)[CH]c1ccncc1 + [H] | 77.7
nitro: O=[N+]([O-])C(=S)Cc1ccncc1 | O=[N+]([O-])C(=S)[CH]c1ccncc1 + [H] | 78.5
4-pyridyl: S=C(Cc1ccncc1)c1ccncc1 | S=C([CH]c1ccncc1)c1ccncc1 + [H] | 78.7
4-cyanophenyl: N#Cc1ccc(C(=S)Cc2ccncc2)cc1 | N#Cc1ccc(C(=S)[CH]c2ccncc2)cc1 + [H] | 79.0
dihydroxyboryl: OB(O)C(=S)Cc1ccncc1 | OB(O)C(=S)[CH]c1ccncc1 + [H] | 79.3
methoxy: COC(=S)Cc1ccncc1 | COC(=S)[CH]c1ccncc1 + [H] | 83.0

substituent: molecule | product | bond dissociation enthalpy (kcal/mol)
dimethylamino: CN(C)NC(=S)NN | CN(C)[N]C(=S)NN + [H] | 83.6
methylthio: CSNC(=S)NN | CS[N]C(=S)NN + [H] | 86.7
ethynyl: C#CNC(=S)NN | C#C[N]C(=S)NN + [H] | 90.2
trifluoromethyl: NNC(=S)NC(F)(F)F | NNC(=S)[N]C(F)(F)F + [H] | 95.2
methoxycarbonyl: COC(=O)NC(=S)NN | COC(=O)[N]C(=S)NN + [H] | 97.8
H: NNC(N)=S | [NH]C(=S)NN + [H] | 98.1
trimethylsilyl: C[Si](C)(C)NC(=S)NN | C[Si](C)(C)[N]C(=S)NN + [H] | 98.8
benzyl: NNC(=S)NCc1ccccc1 | NNC(=S)[N]Cc1ccccc1 + [H] | 99.5

### Proton affinity

substituent: molecule | product | proton affinity (kcal/mol)
trifluoromethyl: CCNC(=O)OCC(F)(F)F | CCNC(=[OH+])OCC(F)(F)F | 199.9
bromo: CCNC(=O)OCBr | CCNC(=[OH+])OCBr | 205.1
mercapto: CCNC(=O)OCS | CCNC(=[OH+])OCS | 207.1
ethyl: CCCOC(=O)NCC | CCCOC(=[OH+])NCC | 210.4
carboxy: CCNC(=O)OCC(=O)O | CCNC(=[OH+])OCC(=O)O | 211.9
vinyl: C=CCOC(=O)NCC | C=CCOC(=[OH+])NCC | 212.0
acetoxy: CCNC(=O)OCOC(C)=O | CCNC(=[OH+])OCOC(C)=O | 217.3
amino: CCNC(=O)OCN | CCNC(=[OH+])OCN | 217.5